# Calculated tautomers (isolated molecules, 298.15 K, machine-learned potential, ±0.4 kcal/mol)

tautomer A	tautomer B	ΔH (A to B) (kcal/mol)	ΔG (A to B) (kcal/mol)	B at equilibrium (%)
O=C(O)CC=CC#CO	O=C=CC=CCC(=O)O	-30.4	-29.4	>99
O=C=CC=CC=C(O)O	O=C=CC=CCC(=O)O	-20.0	-20.4	>99